Conformers of NN1CCN(Cc2ccccc2)CC1 (computed, gas phase, atoms numbered as in the SMILES, hydrogens last, machine-learned potential, ±0.4 kJ/mol)

conformer	shape	ΔE (kJ/mol)
1	H15-N1-N2-C3 39°; C4-N5-C6-C7 -66°; N5-C6-C7-C8 -57°; N1 on N2 equatorial; C6 on N5 equatorial	0.0
2	H15-N1-N2-C3 -164°; C4-N5-C6-C7 -66°; N5-C6-C7-C8 -55°; N1 on N2 equatorial; C6 on N5 equatorial	0.3
3	H15-N1-N2-C3 -67°; C4-N5-C6-C7 -66°; N5-C6-C7-C8 -56°; N1 on N2 equatorial; C6 on N5 equatorial	10.6
4	H15-N1-N2-C3 82°; C4-N5-C6-C7 170°; N5-C6-C7-C8 -54°; N1 on N2 equatorial; C6 on N5 axial	12.9
5	H15-N1-N2-C3 -68°; C4-N5-C6-C7 63°; N5-C6-C7-C8 -90°; N1 on N2 equatorial; C6 on N5 equatorial	16.3